Geometry (calculated, gas phase, Å, at the energy minimum)

**CCCOC(=O)[C@@]1(CCO)CC[C@@]2(Cl)[C@H](N)C[C@]12SC, C14H24ClNO3S**

44
C14H24ClNO3S
C -4.599 2.110 -0.936
C -3.115 1.826 -0.759
C -2.664 0.733 -1.703
O -1.255 0.475 -1.578
C -0.903 -0.325 -0.568
O -1.705 -0.873 0.156
C 0.592 -0.605 -0.475
C 0.710 -2.108 -0.819
C 0.031 -2.531 -2.107
O 0.700 -1.923 -3.207
C 1.511 0.350 -1.344
C 2.523 1.101 -0.411
C 2.565 0.147 0.770
Cl 3.612 -1.241 0.187
C 2.687 0.052 2.358
N 3.857 -0.390 3.047
C 1.485 -0.945 2.263
C 1.096 -0.236 0.944
S 0.234 1.364 1.389
C -0.975 0.833 2.613
H -4.824 2.414 -1.959
H -4.927 2.909 -0.273
H -5.195 1.225 -0.712
H -2.907 1.514 0.264
H -2.526 2.724 -0.951
H -2.795 1.035 -2.741
H -3.213 -0.190 -1.519
H 1.753 -2.399 -0.873
H 0.243 -2.669 -0.007
H 0.089 -3.621 -2.182
H -1.027 -2.255 -2.103
H 0.243 -2.172 -4.011
H 2.054 -0.259 -2.060
H 0.908 1.055 -1.907
H 3.484 1.252 -0.896
H 2.132 2.069 -0.101
H 2.357 0.990 2.792
H 4.533 0.354 3.140
H 4.301 -1.158 2.563
H 1.850 -1.954 2.078
H 0.772 -0.958 3.080
H -1.654 1.677 2.723
H -1.528 -0.031 2.254
H -0.513 0.632 3.577

Rotational constants (GHz): 0.442, 0.232, 0.179

**COCc1ccc([S@@](C)=O)o1, C7H10O3S**

21
C7H10O3S
C 0.973 -0.682 -2.773
O 1.401 -1.525 -1.724
C 0.320 -2.084 -1.006
C -0.447 -1.087 -0.214
C -1.684 -0.542 -0.347
C -1.844 0.399 0.722
C -0.677 0.351 1.409
S -0.217 1.188 2.900
C 1.152 2.104 2.182
O -1.312 2.149 3.153
O 0.187 -0.547 0.873
H 0.421 0.183 -2.397
H 0.336 -1.227 -3.476
H 1.866 -0.342 -3.288
H 0.758 -2.829 -0.344
H -0.378 -2.585 -1.685
H -2.396 -0.784 -1.117
H -2.685 1.022 0.962
H 1.601 2.683 2.986
H 0.753 2.757 1.409
H 1.871 1.396 1.773

Rotational constants (GHz): 2.148, 0.511, 0.463